# Vibrations, calculated (isolated molecules, harmonic)

## CC(=O)[C@H]1CCN[C@]([C@@H](C)C(N)=O)(N(C)C)[C@H]1[C@@H](C)n1cncn1, C16H28N6O2

Frequencies (harmonic, cm-1): 36, 48, 62, 74, 78, 90, 95, 113, 138, 153, 167, 178, 191, 195, 210, 224, 235, 244, 259, 266, 280, 282, 302, 310, 319, 333, 340, 356, 395, 404, 412, 445, 458, 483, 500, 509, 534, 551, 574, 576, 599, 624, 645, 683, 701, 736, 748, 767, 802, 826, 840, 870, 878, 903, 916, 924, 955, 965, 970, 995, 1008, 1012, 1016, 1026, 1055, 1074, 1078, 1084, 1094, 1107, 1112, 1124, 1140, 1155, 1163, 1167, 1176, 1185, 1201, 1218, 1224, 1238, 1254, 1266, 1287, 1291, 1300, 1305, 1316, 1318, 1331, 1336, 1342, 1361, 1368, 1383, 1393, 1400, 1405, 1412, 1421, 1429, 1453, 1470, 1476, 1482, 1484, 1492, 1495, 1502, 1505, 1509, 1513, 1517, 1525, 1526, 1532, 1541, 1545, 1624, 1729, 1757, 2961, 2981, 2985, 3012, 3042, 3044, 3046, 3056, 3057, 3063, 3073, 3082, 3084, 3096, 3112, 3116, 3119, 3134, 3140, 3141, 3160, 3162, 3163, 3254, 3268, 3526, 3613, 3756
Zero-point energy: 12.291 eV
Entropy at 298.15 K (vibrations below 60 cm^-1 counted as 60): 672.3 J/(mol K)
Rotational constants (GHz): 0.296, 0.254, 0.174

## CC(=O)[C@H]1CCN[C@@]1(F)C(C)(C)C, C10H18FNO

Frequencies (harmonic, cm-1): 72, 93, 96, 134, 150, 164, 227, 235, 247, 273, 279, 290, 325, 334, 340, 372, 393, 413, 471, 496, 551, 578, 609, 690, 751, 781, 835, 857, 884, 910, 938, 957, 958, 969, 989, 1012, 1044, 1056, 1066, 1072, 1102, 1143, 1212, 1226, 1245, 1264, 1268, 1281, 1287, 1314, 1331, 1344, 1377, 1394, 1400, 1406, 1433, 1462, 1476, 1484, 1493, 1500, 1502, 1506, 1516, 1520, 1537, 1541, 1756, 3034, 3038, 3044, 3046, 3048, 3082, 3087, 3102, 3112, 3115, 3124, 3126, 3130, 3137, 3138, 3139, 3166, 3586
Zero-point energy: 7.407 eV
Entropy at 298.15 K (vibrations below 60 cm^-1 counted as 60): 478.5 J/(mol K)
Rotational constants (GHz): 1.027, 0.800, 0.623

## CC(=O)[C@H]1CCN[C@H]1/C=N\[C@H]1CC[C@H]1S(N)(=O)=O, C11H19N3O3S

Frequencies (harmonic, cm-1): 26, 38, 53, 58, 77, 98, 112, 140, 151, 169, 182, 212, 226, 261, 272, 288, 319, 349, 357, 389, 428, 465, 492, 535, 546, 575, 604, 619, 641, 650, 687, 718, 751, 774, 782, 863, 879, 890, 902, 911, 923, 961, 972, 981, 997, 1018, 1028, 1033, 1051, 1074, 1087, 1101, 1113, 1118, 1128, 1157, 1173, 1202, 1204, 1212, 1239, 1242, 1255, 1269, 1279, 1282, 1304, 1324, 1326, 1340, 1358, 1362, 1381, 1390, 1416, 1433, 1473, 1481, 1481, 1489, 1494, 1500, 1513, 1568, 1705, 1754, 3038, 3051, 3054, 3070, 3074, 3087, 3090, 3095, 3104, 3108, 3109, 3119, 3134, 3144, 3158, 3162, 3476, 3494, 3632
Zero-point energy: 8.423 eV
Entropy at 298.15 K (vibrations below 60 cm^-1 counted as 60): 576.0 J/(mol K)
Rotational constants (GHz): 0.663, 0.266, 0.230

## CC(=O)[C@H]1CCN[C@H]1/C=N\[C@@H]1CC[C@@H]1S(N)(=O)=O, C11H19N3O3S

Frequencies (harmonic, cm-1): 20, 40, 48, 66, 75, 77, 106, 115, 138, 143, 170, 212, 223, 227, 282, 318, 346, 353, 357, 411, 415, 467, 486, 522, 543, 586, 602, 614, 663, 671, 699, 723, 754, 835, 850, 858, 869, 881, 902, 936, 946, 956, 959, 965, 977, 997, 1013, 1024, 1057, 1060, 1104, 1121, 1127, 1135, 1138, 1165, 1180, 1202, 1211, 1218, 1240, 1255, 1258, 1266, 1276, 1278, 1289, 1312, 1320, 1337, 1369, 1376, 1387, 1398, 1404, 1432, 1473, 1478, 1482, 1485, 1498, 1510, 1542, 1601, 1700, 1762, 3028, 3037, 3044, 3055, 3076, 3083, 3084, 3088, 3092, 3096, 3102, 3113, 3118, 3145, 3157, 3164, 3442, 3517, 3609
Zero-point energy: 8.427 eV
Entropy at 298.15 K (vibrations below 60 cm^-1 counted as 60): 581.5 J/(mol K)
Rotational constants (GHz): 0.755, 0.228, 0.195